# Geometry and vibrations, computed (isolated molecules, Å, at the energy minimum)

## CC(=O)NCCCCNC(C)=O, C8H16N2O2

Frequencies (harmonic, cm-1): 34, 47, 63, 69, 77, 89, 113, 126, 167, 253, 289, 316, 340, 364, 418, 423, 478, 535, 609, 627, 636, 672, 714, 723, 802, 882, 888, 935, 990, 1012, 1015, 1046, 1062, 1063, 1115, 1121, 1127, 1153, 1229, 1256, 1294, 1312, 1321, 1344, 1360, 1385, 1402, 1408, 1411, 1424, 1480, 1484, 1486, 1488, 1494, 1496, 1498, 1504, 1562, 1592, 1718, 1739, 3033, 3048, 3055, 3059, 3064, 3070, 3090, 3097, 3122, 3126, 3138, 3146, 3147, 3148, 3540, 3669
Zero-point energy: 643.8 kJ/mol
Entropy at 298.15 K (vibrations below 60 cm^-1 counted as 60): 503.1 J/(mol K)
Rotational constants (GHz): 1.331, 0.567, 0.435

28
CC(=O)NCCCCNC(C)=O
C 0.44 -1.09 3.56
C 0.44 -0.30 2.27
O -0.61 0.05 1.74
N 1.65 -0.00 1.76
C 1.76 0.73 0.51
C 1.51 -0.14 -0.71
C 1.11 0.65 -1.96
C -0.18 1.46 -1.77
N -1.24 0.70 -1.14
C -2.00 -0.16 -1.86
C -2.98 -0.98 -1.06
O -1.93 -0.24 -3.08
H 1.44 -1.33 3.92
H -0.12 -2.01 3.40
H -0.09 -0.51 4.31
H 2.47 -0.36 2.21
H 2.75 1.19 0.47
H 1.03 1.54 0.56
H 2.39 -0.75 -0.92
H 0.70 -0.84 -0.47
H 1.91 1.33 -2.25
H 0.96 -0.05 -2.78
H -0.54 1.79 -2.74
H 0.00 2.34 -1.16
H -1.20 0.58 -0.13
H -2.89 -2.02 -1.38
H -2.80 -0.91 0.01
H -3.99 -0.64 -1.28

## CC(=O)NCCCC[N+](=O)[O-], C6H12N2O3

Frequencies (harmonic, cm-1): 41, 47, 54, 60, 83, 116, 144, 211, 298, 322, 386, 424, 470, 475, 525, 606, 619, 664, 674, 793, 822, 891, 904, 945, 968, 1012, 1054, 1061, 1094, 1132, 1150, 1213, 1251, 1287, 1299, 1333, 1371, 1386, 1404, 1405, 1416, 1422, 1480, 1480, 1483, 1494, 1496, 1497, 1558, 1611, 1741, 3037, 3057, 3059, 3072, 3089, 3099, 3108, 3123, 3137, 3155, 3161, 3649
Zero-point energy: 504.9 kJ/mol
Entropy at 298.15 K (vibrations below 60 cm^-1 counted as 60): 465.3 J/(mol K)
Rotational constants (GHz): 1.970, 0.616, 0.552

23
CC(=O)NCCCC[N+](=O)[O-]
C -0.78 -0.43 -3.24
C -0.16 -1.10 -2.04
O 0.75 -1.91 -2.14
N -0.65 -0.72 -0.84
C -0.10 -1.24 0.40
C 1.22 -0.57 0.79
C 1.15 0.94 0.94
C 0.36 1.44 2.14
N -1.11 1.23 1.98
O -1.73 0.77 2.93
O -1.62 1.55 0.91
H -1.69 0.11 -3.00
H -1.00 -1.20 -3.98
H -0.06 0.25 -3.68
H -1.34 0.01 -0.79
H 0.09 -2.31 0.25
H -0.86 -1.14 1.17
H 1.57 -1.02 1.73
H 1.95 -0.82 0.02
H 0.76 1.40 0.04
H 2.17 1.33 1.07
H 0.47 2.51 2.26
H 0.63 0.93 3.06

## CC(=O)OCCCCC(C)C, C9H18O2

Frequencies (harmonic, cm-1): 26, 27, 42, 53, 102, 115, 132, 183, 202, 228, 257, 265, 303, 367, 415, 436, 444, 519, 608, 646, 742, 810, 839, 909, 916, 930, 963, 972, 977, 1012, 1052, 1072, 1077, 1091, 1107, 1169, 1183, 1204, 1234, 1262, 1288, 1299, 1314, 1338, 1348, 1376, 1392, 1402, 1407, 1417, 1423, 1429, 1481, 1483, 1484, 1488, 1496, 1502, 1510, 1512, 1518, 1519, 1798, 2999, 3011, 3025, 3027, 3028, 3035, 3043, 3056, 3067, 3068, 3088, 3096, 3101, 3110, 3111, 3117, 3141, 3183
Zero-point energy: 684.4 kJ/mol
Entropy at 298.15 K (vibrations below 60 cm^-1 counted as 60): 495.1 J/(mol K)
Rotational constants (GHz): 2.493, 0.339, 0.327

29
CC(=O)OCCCCC(C)C
C 3.49 2.89 1.24
C 2.60 2.97 0.04
O 2.85 3.58 -0.98
O 1.47 2.27 0.22
C 0.55 2.30 -0.88
C -0.64 1.45 -0.50
C -0.30 -0.02 -0.30
C -1.53 -0.86 0.04
C -1.24 -2.32 0.36
C -2.52 -3.02 0.79
C -0.60 -3.05 -0.82
H 4.40 3.44 1.05
H 2.98 3.29 2.11
H 3.72 1.85 1.45
H 0.27 3.33 -1.08
H 1.05 1.91 -1.76
H -1.10 1.86 0.40
H -1.38 1.54 -1.30
H 0.43 -0.11 0.51
H 0.18 -0.40 -1.20
H -2.04 -0.40 0.89
H -2.23 -0.82 -0.80
H -0.53 -2.34 1.20
H -2.33 -4.06 1.06
H -2.97 -2.53 1.65
H -3.25 -3.02 -0.02
H 0.36 -2.63 -1.09
H -1.26 -3.00 -1.69
H -0.45 -4.10 -0.58

## CC(=O)OCCCCC(F)(F)F, C7H11F3O2

Frequencies (harmonic, cm-1): 26, 34, 40, 62, 96, 120, 126, 183, 203, 261, 282, 367, 395, 424, 497, 544, 575, 608, 644, 666, 749, 822, 855, 914, 928, 972, 1025, 1067, 1073, 1074, 1106, 1112, 1182, 1190, 1254, 1274, 1284, 1291, 1323, 1336, 1353, 1397, 1410, 1431, 1436, 1481, 1485, 1488, 1488, 1518, 1519, 1802, 3034, 3052, 3060, 3066, 3067, 3079, 3105, 3114, 3126, 3141, 3181
Zero-point energy: 477.4 kJ/mol
Entropy at 298.15 K (vibrations below 60 cm^-1 counted as 60): 485.7 J/(mol K)
Rotational constants (GHz): 2.109, 0.300, 0.283

23
CC(=O)OCCCCC(F)(F)F
C -0.91 2.49 -2.81
C -1.18 2.45 -1.33
O -1.53 3.38 -0.66
O -0.96 1.21 -0.84
C -1.20 1.08 0.57
C -0.90 -0.35 0.95
C 0.56 -0.73 0.73
C 0.83 -2.16 1.17
C 2.26 -2.57 0.96
F 3.11 -1.78 1.64
F 2.62 -2.51 -0.33
F 2.47 -3.82 1.38
H -1.09 3.49 -3.18
H -1.55 1.78 -3.32
H 0.12 2.20 -3.00
H -0.56 1.78 1.10
H -2.23 1.35 0.78
H -1.15 -0.47 2.01
H -1.55 -1.01 0.38
H 0.81 -0.61 -0.33
H 1.20 -0.04 1.28
H 0.61 -2.29 2.23
H 0.21 -2.86 0.61

## CC(=O)OCCCCC=[N+]=[N-], C7H12N2O2

Frequencies (harmonic, cm-1): 32, 38, 54, 70, 95, 125, 163, 199, 226, 289, 334, 383, 401, 450, 519, 532, 610, 652, 659, 778, 835, 841, 890, 947, 962, 1021, 1059, 1074, 1100, 1107, 1130, 1198, 1209, 1247, 1271, 1316, 1322, 1351, 1370, 1404, 1413, 1424, 1426, 1480, 1490, 1493, 1498, 1502, 1512, 1798, 2117, 3020, 3036, 3042, 3065, 3068, 3074, 3080, 3101, 3136, 3145, 3181, 3245
Zero-point energy: 500.1 kJ/mol
Entropy at 298.15 K (vibrations below 60 cm^-1 counted as 60): 467.6 J/(mol K)
Rotational constants (GHz): 1.562, 0.792, 0.609

23
CC(=O)OCCCCC=[N+]=[N-]
C 2.63 -1.78 0.82
C 1.48 -1.77 -0.14
O 1.56 -1.79 -1.34
O 0.30 -1.72 0.53
C -0.87 -1.67 -0.30
C -1.15 -0.25 -0.75
C -1.50 0.68 0.41
C -1.54 2.15 0.00
C -0.19 2.68 -0.41
N 0.88 2.16 0.09
N 1.79 1.65 0.55
H 2.48 -2.53 1.58
H 3.55 -1.96 0.27
H 2.69 -0.81 1.31
H -0.73 -2.33 -1.15
H -1.67 -2.05 0.33
H -1.98 -0.27 -1.46
H -0.28 0.12 -1.29
H -2.47 0.40 0.83
H -0.77 0.54 1.21
H -2.22 2.27 -0.84
H -1.95 2.74 0.82
H -0.04 3.52 -1.07

## CC(=O)OCCCCCN, C7H15NO2

Frequencies (harmonic, cm-1): 42, 74, 101, 109, 124, 160, 221, 239, 262, 277, 334, 341, 429, 470, 513, 615, 654, 760, 816, 826, 850, 888, 919, 955, 986, 1020, 1065, 1080, 1080, 1098, 1128, 1149, 1185, 1236, 1267, 1279, 1315, 1337, 1338, 1367, 1395, 1404, 1412, 1428, 1442, 1486, 1488, 1493, 1494, 1500, 1504, 1534, 1658, 1792, 2976, 3017, 3028, 3042, 3045, 3060, 3071, 3076, 3103, 3111, 3129, 3130, 3176, 3496, 3581
Zero-point energy: 586.1 kJ/mol
Entropy at 298.15 K (vibrations below 60 cm^-1 counted as 60): 444.3 J/(mol K)
Rotational constants (GHz): 1.428, 1.133, 0.751

25
CC(=O)OCCCCCN
C 0.91 -2.64 0.18
C -0.39 -1.98 0.51
O -0.91 -1.94 1.60
O -0.90 -1.37 -0.58
C -2.09 -0.59 -0.36
C -1.80 0.76 0.28
C -0.96 1.72 -0.56
C 0.49 1.29 -0.81
C 1.29 1.11 0.46
N 2.63 0.60 0.14
H 1.65 -1.87 -0.02
H 0.80 -3.25 -0.71
H 1.22 -3.25 1.02
H -2.51 -0.46 -1.36
H -2.78 -1.16 0.26
H -1.36 0.60 1.26
H -2.78 1.22 0.46
H -0.96 2.69 -0.06
H -1.45 1.87 -1.53
H 0.52 0.37 -1.38
H 0.97 2.06 -1.42
H 1.31 2.06 1.01
H 0.81 0.38 1.12
H 3.19 0.54 0.98
H 3.10 1.24 -0.48